Calculated conformers (isolated molecules, atoms numbered as in the SMILES, hydrogens last, from a machine-learned potential, ±0.4 kJ/mol):

COc1c(C#CN2CCC2)cccc1/C=N/c1cccnc1

| conformer | shape | ΔE (kJ/mol) |
| --- | --- | --- |
| 1 | C1-O2-C3-C4 -79°; C13-C14-C15-N16 2°; C15-N16-C17-C18 -138° | 0.0 |
| 2 | C1-O2-C3-C4 -81°; C13-C14-C15-N16 3°; C15-N16-C17-C18 -139° | 1.3 |
| 3 | C1-O2-C3-C4 -81°; C13-C14-C15-N16 2°; C15-N16-C17-C18 -139° | 1.6 |
| 4 | C1-O2-C3-C4 -80°; C13-C14-C15-N16 7°; C15-N16-C17-C18 -138° | 3.3 |
| 5 | C1-O2-C3-C4 -79°; C13-C14-C15-N16 3°; C15-N16-C17-C18 41° | 4.0 |

COc1c(C#CN2CCC2)cccc1/C=N\c1cccnc1

| conformer | shape | ΔE (kJ/mol) |
| --- | --- | --- |
| 1 | C1-O2-C3-C4 -84°; C13-C14-C15-N16 38°; C15-N16-C17-C18 -126° | 0.0 |
| 2 | C1-O2-C3-C4 -75°; C13-C14-C15-N16 -40°; C15-N16-C17-C18 -59° | 1.9 |
| 3 | C1-O2-C3-C4 -75°; C13-C14-C15-N16 -40°; C15-N16-C17-C18 -60° | 2.1 |
| 4 | C1-O2-C3-C4 82°; C13-C14-C15-N16 -38°; C15-N16-C17-C18 125° | 3.7 |

COc1c(C#Cc2nccnn2)cc(N)cc1[P@](C)CSC

| conformer | shape | ΔE (kJ/mol) |
| --- | --- | --- |
| 1 | C1-O2-C3-C4 -80°; C13-C14-N15-H29 -25°; C16-C17-P18-C19 -9°; C17-P18-C20-S21 -178°; P18-C20-S21-C22 74° | 0.0 |
| 2 | C1-O2-C3-C4 -81°; C13-C14-N15-H29 26°; C16-C17-P18-C19 -9°; C17-P18-C20-S21 -179°; P18-C20-S21-C22 73° | 0.3 |
| 3 | C1-O2-C3-C4 80°; C13-C14-N15-H29 -155°; C16-C17-P18-C19 110°; C17-P18-C20-S21 -80°; P18-C20-S21-C22 -71° | 6.0 |
| 4 | C1-O2-C3-C4 -80°; C13-C14-N15-H29 -155°; C16-C17-P18-C19 -9°; C17-P18-C20-S21 179°; P18-C20-S21-C22 -178° | 7.2 |
| 5 | C1-O2-C3-C4 -68°; C13-C14-N15-H29 27°; C16-C17-P18-C19 -123°; C17-P18-C20-S21 -62°; P18-C20-S21-C22 -69° | 10.6 |

COc1c(C#N)cc([C@](O)([C@H]2CCCCN2)S(N)(=O)=O)n1P(C)C

| conformer | shape | ΔE (kJ/mol) |
| --- | --- | --- |
| 1 | C1-O2-C3-C4 -2°; C7-C8-C9-O10 -9°; C8-C9-O10-H29 -152°; C8-C9-C11-C12 38°; C8-C9-S17-N18 -69°; hydrogen bond O10-H···N16 1.81 Å; hydrogen bond N16-H···O20 2.23 Å | 0.0 |
| 2 | C1-O2-C3-C4 -7°; C7-C8-C9-O10 -3°; C8-C9-O10-H29 111°; C8-C9-C11-C12 49°; C8-C9-S17-N18 125°; C9 on C11 equatorial; hydrogen bond O10-H···O19 1.85 Å; hydrogen bond N18-H···N16 2.17 Å | 9.6 |
| 3 | C1-O2-C3-C4 3°; C7-C8-C9-O10 143°; C8-C9-O10-H29 49°; C8-C9-C11-C12 151°; C8-C9-S17-N18 39°; C9 on C11 equatorial; hydrogen bond N16-H···O20 2.20 Å; hydrogen bond N18-H···N16 2.27 Å | 18.3 |
| 4 | C1-O2-C3-C4 -7°; C7-C8-C9-O10 4°; C8-C9-O10-H29 -97°; C8-C9-C11-C12 -59°; C8-C9-S17-N18 -78°; C9 on C11 equatorial; hydrogen bond O10-H···N16 1.88 Å | 23.9 |
| 5 | C1-O2-C3-C4 5°; C7-C8-C9-O10 -8°; C8-C9-O10-H29 166°; C8-C9-C11-C12 37°; C8-C9-S17-N18 -44°; C9 on C11 equatorial; hydrogen bond O10-H···O20 2.29 Å | 27.6 |

COc1c(C#N)cc([C@](O)([C@@H]2CCCCN2)S(N)(=O)=O)n1P(C)C

| conformer | shape | ΔE (kJ/mol) |
| --- | --- | --- |
| 1 | C1-O2-C3-C4 2°; C7-C8-C9-O10 159°; C8-C9-O10-H29 46°; C8-C9-C11-C12 180°; C8-C9-S17-N18 -47°; C9 on C11 equatorial | 0.0 |
| 2 | C1-O2-C3-C4 -2°; C7-C8-C9-O10 144°; C8-C9-O10-H29 144°; C8-C9-C11-C12 -175°; C8-C9-S17-N18 -30°; C9 on C11 equatorial; hydrogen bond O10-H···O20 2.07 Å | 1.7 |
| 3 | C1-O2-C3-C4 -72°; C7-C8-C9-O10 -156°; C8-C9-O10-H29 -149°; C8-C9-C11-C12 -72°; C8-C9-S17-N18 -63°; C9 on C11 equatorial; hydrogen bond O10-H···N16 1.87 Å; hydrogen bond N16-H···O20 2.18 Å | 1.9 |
| 4 | C1-O2-C3-C4 -4°; C7-C8-C9-O10 -131°; C8-C9-O10-H29 -165°; C8-C9-C11-C12 -101°; C8-C9-S17-N18 -60°; C9 on C11 equatorial | 6.9 |
| 5 | C1-O2-C3-C4 -6°; C7-C8-C9-O10 171°; C8-C9-O10-H29 -98°; C8-C9-C11-C12 -168°; C8-C9-S17-N18 -43°; C9 on C11 equatorial; hydrogen bond O10-H···N16 2.00 Å | 12.8 |

COc1c(/C(=N/O)C(N)=O)cnc2nonc12

| conformer | shape | ΔE (kJ/mol) |
| --- | --- | --- |
| 1 | C1-O2-C3-C4 -149°; C3-C4-C5-N6 -141°; C5-N6-O7-H21 179°; C4-C5-C8-N9 -145°; C5-C8-N9-H22 -20°; hydrogen bond N9-H···O7 2.08 Å | 0.0 |
| 2 | C1-O2-C3-C4 157°; C3-C4-C5-N6 139°; C5-N6-O7-H21 -179°; C4-C5-C8-N9 145°; C5-C8-N9-H22 173°; hydrogen bond N9-H···O7 2.08 Å | 0.1 |
| 3 | C1-O2-C3-C4 175°; C3-C4-C5-N6 68°; C5-N6-O7-H21 180°; C4-C5-C8-N9 170°; C5-C8-N9-H22 6°; hydrogen bond N9-H···O7 1.94 Å | 9.1 |